Conformers, computed (gas phase, atoms numbered as in the SMILES, hydrogens last, ±0.4 kJ/mol)

NC(=O)[C@H]1OCC[C@@H](OC(F)(F)F)[C@H]1CCO

| conformer | shape | energy above the lowest (kJ/mol) |
| --- | --- | --- |
| 1 | H18-N1-C2-O3 180°; N1-C2-C4-O5 3°; C7-C8-O9-C10 -131°; C8-O9-C10-F11 -177°; C8-C14-C15-C16 -57°; C2 on C4 equatorial; O9 on C8 equatorial; C15 on C14 axial; hydrogen bond O17-H···O9 1.99 Å | 0.00 |
| 2 | H18-N1-C2-O3 -171°; N1-C2-C4-O5 -6°; C7-C8-O9-C10 -140°; C8-O9-C10-F11 -57°; C8-C14-C15-C16 61°; C2 on C4 equatorial; O9 on C8 equatorial; C15 on C14 axial | 11.54 |
| 3 | H18-N1-C2-O3 -173°; N1-C2-C4-O5 -4°; C7-C8-O9-C10 -104°; C8-O9-C10-F11 57°; C8-C14-C15-C16 62°; C2 on C4 equatorial; O9 on C8 equatorial; C15 on C14 axial | 11.68 |
| 4 | H18-N1-C2-O3 -168°; N1-C2-C4-O5 12°; C7-C8-O9-C10 -105°; C8-O9-C10-F11 177°; C8-C14-C15-C16 -177°; C2 on C4 axial; O9 on C8 axial; C15 on C14 equatorial | 13.41 |
| 5 | H18-N1-C2-O3 -169°; N1-C2-C4-O5 15°; C7-C8-O9-C10 -107°; C8-O9-C10-F11 177°; C8-C14-C15-C16 -72°; C2 on C4 axial; O9 on C8 axial; C15 on C14 equatorial | 17.07 |

NC(=O)[C@H]1OCC[C@@H](OC(F)(F)F)[C@@H]1CCO

| conformer | shape | energy above the lowest (kJ/mol) |
| --- | --- | --- |
| 1 | H18-N1-C2-O3 -171°; N1-C2-C4-O5 -20°; C7-C8-O9-C10 -98°; C8-O9-C10-F11 -65°; C8-C14-C15-C16 -62°; C2 on C4 equatorial; O9 on C8 equatorial; C15 on C14 equatorial; hydrogen bond O17-H···O3 1.92 Å | 0.00 |
| 2 | H18-N1-C2-O3 -6°; N1-C2-C4-O5 -20°; C7-C8-O9-C10 45°; C8-O9-C10-F11 -75°; C8-C14-C15-C16 -56°; C2 on C4 equatorial; O9 on C8 equatorial; C15 on C14 equatorial; hydrogen bond O17-H···O3 1.96 Å | 10.36 |
| 3 | H18-N1-C2-O3 -170°; N1-C2-C4-O5 -21°; C7-C8-O9-C10 -100°; C8-O9-C10-F11 56°; C8-C14-C15-C16 -82°; C2 on C4 equatorial; O9 on C8 equatorial; C15 on C14 equatorial | 14.62 |
| 4 | H18-N1-C2-O3 -170°; N1-C2-C4-O5 -20°; C7-C8-O9-C10 -101°; C8-O9-C10-F11 56°; C8-C14-C15-C16 -57°; hydrogen bond O17-H···O3 1.89 Å | 19.85 |
| 5 | H18-N1-C2-O3 -165°; N1-C2-C4-O5 -32°; C7-C8-O9-C10 -92°; C8-O9-C10-F11 -178°; C8-C14-C15-C16 64°; C2 on C4 equatorial; O9 on C8 equatorial; C15 on C14 equatorial; hydrogen bond O17-H···O9 2.26 Å | 22.87 |

NC(=O)[C@H]1OCC[C@H]1NC(=O)c1cc2c(o1)NCCC2

| conformer | shape | energy above the lowest (kJ/mol) |
| --- | --- | --- |
| 1 | H21-N1-C2-O3 -171°; N1-C2-C4-O5 -1°; C7-C8-N9-C10 -75°; C8-N9-C10-O11 3°; N9-C10-C12-C13 -178°; hydrogen bond N9-H···O3 2.01 Å | 0.00 |
| 2 | H21-N1-C2-O3 -165°; N1-C2-C4-O5 -18°; C7-C8-N9-C10 -77°; C8-N9-C10-O11 6°; N9-C10-C12-C13 -179° | 6.76 |
| 3 | H21-N1-C2-O3 -13°; N1-C2-C4-O5 -19°; C7-C8-N9-C10 -79°; C8-N9-C10-O11 6°; N9-C10-C12-C13 179° | 7.66 |
| 4 | H21-N1-C2-O3 -10°; N1-C2-C4-O5 144°; C7-C8-N9-C10 177°; C8-N9-C10-O11 -3°; N9-C10-C12-C13 -180°; hydrogen bond N1-H···O11 2.28 Å | 8.79 |